Computed acidities of CSCOC(=O)COP(=O)(O)O (gas phase, 298.15 K, machine-learned potential, ±2 kJ/mol)

ion formed               atom  deprotonation enthalpy (kJ/mol)
CSCOC(=O)COP(=O)([O-])O  O     1361.6